# Geometry and vibrations, calculated (gas phase, Å, at the energy minimum)

## C=C[C@@H](N/C=C/OC(F)(F)F)SC, C7H10F3NOS

Harmonic vibrations (cm^-1): 20, 37, 55, 73, 89, 104, 134, 145, 191, 210, 276, 292, 319, 348, 379, 447, 455, 467, 554, 580, 627, 650, 684, 714, 739, 770, 860, 906, 921, 941, 949, 979, 992, 1011, 1016, 1112, 1162, 1205, 1218, 1254, 1261, 1301, 1316, 1327, 1343, 1353, 1363, 1447, 1473, 1494, 1505, 1690, 1732, 3018, 3050, 3141, 3154, 3155, 3170, 3197, 3231, 3249, 3613
Zero-point energy: 4.617 eV
Entropy at 298.15 K (vibrations below 60 cm^-1 counted as 60): 510.5 J/(mol K)
Rotational constants (GHz): 1.575, 0.278, 0.257

23
C=C[C@@H](N/C=C/OC(F)(F)F)SC
H -2.8917 0.0685 0.3969
S -1.6957 2.5922 -0.5039
C -2.0244 -0.0513 -0.2413
H -2.7640 -1.7719 -1.1898
C 1.1691 -0.1767 -0.4710
F 1.0536 -3.4227 1.7726
O 2.2352 -1.7467 0.9022
C -1.9582 -1.0582 -1.1077
F 1.6416 -3.5354 -0.2868
H 0.1840 1.0121 -1.7989
N 0.2575 0.8004 -0.8179
C -0.4463 3.6839 0.1985
H 2.0344 -0.2458 -1.1159
H -0.7240 4.6990 -0.0734
H -0.4256 3.5970 1.2826
C 1.1090 -0.9653 0.6035
H -1.0943 -1.2040 -1.7410
C 2.0111 -3.0710 0.9083
H 0.3003 -1.0253 1.3137
H -0.6792 1.0475 0.9911
H 0.5314 3.4526 -0.2153
F 3.1321 -3.6735 1.2608
C -0.9559 0.9946 -0.0671

## C=C[C@@H](N/C=C\OC(F)(F)F)SC, C7H10F3NOS

Harmonic vibrations (cm^-1): 10, 30, 52, 70, 99, 108, 118, 150, 170, 192, 238, 287, 346, 420, 437, 465, 512, 571, 583, 600, 626, 666, 669, 702, 731, 765, 792, 907, 925, 945, 973, 984, 995, 1021, 1038, 1085, 1177, 1188, 1207, 1257, 1270, 1288, 1315, 1327, 1350, 1357, 1400, 1453, 1467, 1486, 1495, 1684, 1746, 2994, 3052, 3147, 3152, 3155, 3180, 3218, 3247, 3263, 3564
Zero-point energy: 4.632 eV
Entropy at 298.15 K (vibrations below 60 cm^-1 counted as 60): 509.0 J/(mol K)
Rotational constants (GHz): 1.412, 0.277, 0.257

23
C=C[C@@H](N/C=C\OC(F)(F)F)SC
H -2.9402 1.8611 0.6953
H 0.3416 0.5825 0.7419
S -2.2804 0.0566 -1.6939
C 3.8642 -0.1622 0.5971
H -2.6477 0.6680 2.7859
C 0.8579 0.1228 -1.1466
H -1.5974 -1.9582 -0.5770
C -1.3131 0.9430 -0.4254
F 4.1930 0.1955 1.8245
H -1.1501 1.9178 -0.8998
F 3.8419 -1.4938 0.5343
F 4.8257 0.2486 -0.2350
O 2.6740 0.3871 0.3087
C -1.9904 0.4760 1.9511
H 2.9003 -0.0340 -1.7551
H 0.4551 -0.0341 -2.1358
N -0.0687 0.2646 -0.1247
C 2.1775 0.1185 -0.9731
C -2.1419 1.1383 0.8044
C -2.5489 -1.5074 -0.8466
H -1.2212 -0.2723 2.0821
H -3.0695 -2.1497 -1.5528
H -3.1618 -1.3685 0.0404

## C=C[C@@H](N/C=C/OC(F)(F)F)[Si](C)(C)C, C9H16F3NOSi

Harmonic vibrations (cm^-1): 16, 31, 40, 52, 78, 94, 102, 138, 147, 153, 164, 182, 186, 205, 210, 255, 266, 280, 316, 334, 391, 428, 450, 492, 532, 585, 602, 631, 648, 680, 684, 691, 700, 708, 748, 766, 787, 820, 864, 866, 879, 902, 923, 934, 950, 1025, 1044, 1117, 1159, 1201, 1210, 1240, 1260, 1289, 1290, 1296, 1300, 1306, 1322, 1327, 1355, 1453, 1457, 1460, 1462, 1468, 1472, 1479, 1515, 1677, 1733, 2938, 3024, 3029, 3030, 3102, 3110, 3111, 3112, 3118, 3120, 3138, 3154, 3191, 3236, 3249, 3607
Zero-point energy: 6.578 eV
Entropy at 298.15 K (vibrations below 60 cm^-1 counted as 60): 589.9 J/(mol K)
Rotational constants (GHz): 1.073, 0.208, 0.198

31
C=C[C@@H](N/C=C/OC(F)(F)F)[Si](C)(C)C
H -1.6401 -1.3616 -1.4854
H -0.2534 -0.6313 1.8789
H -1.8138 -2.2446 1.4640
F -4.6717 -1.3215 -0.1627
H -0.6186 0.6302 -0.4336
Si 1.4465 1.2356 0.7646
H 1.5181 -1.4960 -0.9432
H 2.9503 -0.5246 1.6415
H 2.3365 3.4207 0.0476
C 0.8288 -0.2295 -2.4682
C -1.9675 -1.8168 -0.5662
H 2.0280 2.3847 -1.3461
C -4.1957 -2.1888 -1.0594
H 0.6880 3.2017 -0.5371
F -4.1088 -1.5319 -2.2214
C 1.6404 2.6950 -0.3757
H -0.2803 2.1825 2.2887
N -0.2650 -0.9476 0.9242
C 0.8977 -0.6446 -1.2025
C 0.7301 1.7874 2.4032
H 3.5441 0.0972 0.1007
C -1.3967 -1.6908 0.6333
H 0.6986 0.9805 3.1378
O -3.0277 -2.7317 -0.6869
F -5.0761 -3.1647 -1.1992
H 1.3886 -0.7200 -3.2506
C 3.0786 0.3798 1.0451
H 0.2060 0.6099 -2.7518
C 0.2174 0.0255 -0.0462
H 1.3482 2.5791 2.8299
H 3.7696 1.0361 1.5765

## C=C[C@@H](N/C=C\OC(F)(F)F)[Si](C)(C)C, C9H16F3NOSi

Harmonic vibrations (cm^-1): 10, 22, 35, 50, 65, 84, 107, 139, 146, 157, 164, 177, 184, 204, 215, 229, 253, 291, 309, 351, 432, 444, 495, 540, 567, 620, 626, 637, 653, 679, 682, 700, 704, 706, 719, 763, 771, 811, 866, 867, 881, 900, 916, 926, 952, 1025, 1027, 1073, 1133, 1184, 1199, 1209, 1264, 1267, 1288, 1289, 1296, 1304, 1319, 1340, 1406, 1451, 1458, 1462, 1462, 1470, 1473, 1479, 1502, 1680, 1735, 3002, 3025, 3028, 3029, 3107, 3108, 3110, 3111, 3116, 3119, 3140, 3153, 3206, 3240, 3259, 3580
Zero-point energy: 6.582 eV
Entropy at 298.15 K (vibrations below 60 cm^-1 counted as 60): 589.9 J/(mol K)
Rotational constants (GHz): 0.935, 0.236, 0.218

31
C=C[C@@H](N/C=C\OC(F)(F)F)[Si](C)(C)C
H -0.8756 3.2456 1.3071
H -2.1497 3.0604 -1.5344
C 0.0827 2.9170 0.9023
C 2.1412 -3.1614 2.2238
H 2.0172 2.2533 -1.7606
C -1.1998 -1.5800 -1.8336
C -1.1508 2.8258 -1.9054
Si -0.1517 1.8913 -0.6356
F 2.2358 -2.2673 3.2077
H -0.6616 3.7692 -2.1533
C -0.0741 -2.6635 1.7456
F 1.8448 -4.3344 2.7918
H 0.6932 -0.7023 0.2826
O 1.2458 -2.8084 1.2881
C -0.7466 -1.5748 1.3721
C 1.4962 1.3856 -1.3529
H -1.6293 -2.0120 -2.7253
H 1.3680 0.6643 -2.1615
C -1.0863 0.2994 -0.1586
H -0.4809 -3.4798 2.3161
H 0.6779 3.8072 0.6933
C -1.6316 -0.4087 -1.3641
H -2.4229 0.1131 -1.8931
H -1.9281 0.6278 0.4632
N -0.2110 -0.5044 0.6839
F 3.3222 -3.2683 1.6408
H -0.4214 -2.1415 -1.3348
H -1.7880 -1.4905 1.6476
H 2.1488 0.9420 -0.5992
H 0.5938 2.3411 1.6740
H -1.2579 2.2544 -2.8277

## C=C[C@@H](N/C=C/OC(F)(F)F)c1ccc(C)cc1, C13H14F3NO

Harmonic vibrations (cm^-1): 15, 25, 31, 34, 52, 59, 74, 97, 125, 172, 211, 241, 273, 303, 328, 366, 373, 398, 412, 416, 449, 467, 526, 537, 577, 613, 636, 649, 683, 687, 727, 739, 786, 795, 827, 852, 859, 900, 947, 950, 962, 970, 990, 1009, 1017, 1038, 1049, 1065, 1129, 1145, 1176, 1197, 1202, 1209, 1242, 1248, 1259, 1288, 1303, 1313, 1317, 1330, 1333, 1359, 1368, 1418, 1443, 1460, 1496, 1502, 1506, 1553, 1626, 1664, 1692, 1734, 2973, 3040, 3106, 3128, 3145, 3159, 3163, 3171, 3182, 3196, 3198, 3237, 3240, 3601
Zero-point energy: 6.779 eV
Entropy at 298.15 K (vibrations below 60 cm^-1 counted as 60): 575.6 J/(mol K)
Rotational constants (GHz): 0.509, 0.236, 0.185

32
C=C[C@@H](N/C=C/OC(F)(F)F)c1ccc(C)cc1
C -0.3656 2.4009 -0.8494
C 0.4035 -2.3038 1.2633
H -0.6334 1.6820 -2.6997
H -2.2833 -3.6482 2.7265
H -2.8792 -1.5339 1.4066
C 1.1462 -0.8980 -3.7034
F 2.2298 3.0679 2.0523
H 1.3135 0.4327 -1.4891
C 0.2694 2.3223 0.3209
O 0.2238 3.4472 1.1600
H -0.8261 3.3399 -1.1243
C -0.9138 -2.3340 1.7168
H -0.5822 -3.9740 3.0657
F 1.2312 4.9595 2.3191
H 1.0150 -1.4917 -4.5962
H 0.7367 1.4483 0.7437
F 2.0739 4.4362 0.4082
H 1.8035 -1.4784 -0.1371
N -0.5569 1.3630 -1.7479
C 0.7740 -1.4880 0.2002
H -1.3798 -2.5852 3.7973
H 2.1413 -0.5303 -3.4897
H 1.1479 -2.9222 1.7479
C 0.1263 -0.6366 -2.8892
C -1.3111 -3.1855 2.8893
H -2.2174 -0.0781 -0.4748
C 0.2573 0.1622 -1.6239
C 1.4222 3.9629 1.4729
C -0.1653 -0.6832 -0.4365
C -1.8502 -1.5273 1.0698
C -1.4847 -0.7113 0.0065
H -0.8666 -1.0156 -3.1058

## C=C[C@@H](N/C=C/OC(F)(F)F)c1ccccc1, C12H12F3NO

Harmonic vibrations (cm^-1): 16, 29, 35, 52, 74, 78, 125, 154, 198, 212, 268, 295, 314, 353, 405, 409, 445, 474, 511, 523, 553, 600, 620, 627, 635, 681, 693, 712, 746, 769, 790, 854, 860, 902, 929, 938, 945, 986, 990, 1000, 1008, 1019, 1023, 1048, 1096, 1126, 1165, 1173, 1194, 1206, 1209, 1252, 1261, 1284, 1303, 1323, 1332, 1342, 1352, 1360, 1386, 1458, 1488, 1505, 1530, 1636, 1651, 1689, 1735, 2952, 3154, 3163, 3170, 3183, 3192, 3197, 3200, 3209, 3240, 3244, 3595
Zero-point energy: 6.041 eV
Entropy at 298.15 K (vibrations below 60 cm^-1 counted as 60): 532.9 J/(mol K)
Rotational constants (GHz): 0.665, 0.300, 0.236

29
C=C[C@@H](N/C=C/OC(F)(F)F)c1ccccc1
C 1.4605 -0.5239 1.3711
C 2.2124 0.4683 1.9930
F 0.3831 2.4700 -3.0293
H -0.0690 2.9690 1.9350
H -1.4020 1.1933 0.8382
H 1.8949 -1.5011 1.1969
F 1.5580 1.7771 -4.6952
H -3.2517 -2.5036 2.3939
H 3.2259 0.2598 2.3055
C -0.6656 -1.3759 0.3199
H -2.3408 -1.4589 -0.8716
C -2.7765 -1.9876 1.5733
H -3.4129 -1.3973 0.9288
C -0.9804 -0.4183 -1.9061
F 2.3143 1.6032 -2.6847
C -1.4589 -2.0657 1.3976
C 1.2184 1.5169 -3.4449
H -0.8592 -2.6381 2.0947
H 2.2475 2.5039 2.6713
O 0.6655 0.2931 -3.4111
C -0.3922 0.9946 1.1702
C 0.3074 -0.1521 -2.1299
C 0.3600 1.9884 1.7836
N -1.5367 -0.8718 -0.7205
C 0.1569 -0.2670 0.9578
H 1.1206 -0.2557 -1.4309
C 1.6630 1.7278 2.1983
H 0.0450 -2.1039 -0.0990
H -1.6874 -0.2445 -2.7057